Bond dissociation enthalpy by substituent, computed (isolated molecules, 298.15 K, ±2 kJ/mol)

substituent,molecule,product,bond dissociation enthalpy (kJ/mol)
formyl,O=Cc1cccc(NCc2ccccc2)c1,O=Cc1cccc([N]Cc2ccccc2)c1 + [H],379.1
cyclopropyl,c1ccc(CNc2cccc(C3CC3)c2)cc1,c1ccc(C[N]c2cccc(C3CC3)c2)cc1 + [H],370.5
trifluoromethyl,FC(F)(F)c1cccc(NCc2ccccc2)c1,FC(F)(F)c1cccc([N]Cc2ccccc2)c1 + [H],379.7
tert-butyl,CC(C)(C)c1cccc(NCc2ccccc2)c1,CC(C)(C)c1cccc([N]Cc2ccccc2)c1 + [H],373.8
hydroxymethyl,OCc1cccc(NCc2ccccc2)c1,OCc1cccc([N]Cc2ccccc2)c1 + [H],374.3
nitro,O=[N+]([O-])c1cccc(NCc2ccccc2)c1,O=[N+]([O-])c1cccc([N]Cc2ccccc2)c1 + [H],381.4
cyano,N#Cc1cccc(NCc2ccccc2)c1,N#Cc1cccc([N]Cc2ccccc2)c1 + [H],381.9
methoxycarbonyl,COC(=O)c1cccc(NCc2ccccc2)c1,COC(=O)c1cccc([N]Cc2ccccc2)c1 + [H],377.1

substituent,molecule,product,bond dissociation enthalpy (kJ/mol)
ethynyl,C#Cc1ccc(O)o1,C#Cc1[c]cc(O)o1 + [H],502.9
cyclopropyl,Oc1ccc(C2CC2)o1,Oc1c[c]c(C2CC2)o1 + [H],500.0
acetyl,CC(=O)c1ccc(O)o1,CC(=O)c1[c]cc(O)o1 + [H],500.4
H,2-hydroxyfuran (Oc1ccco1),Oc1c[c]co1 + [H],500.4
amino,Nc1ccc(O)o1,Nc1[c]cc(O)o1 + [H],499.0
hydroxy,Oc1ccc(O)o1,Oc1[c]cc(O)o1 + [H],506.0
phenyl,Oc1ccc(-c2ccccc2)o1,Oc1c[c]c(-c2ccccc2)o1 + [H],499.5
hydroxymethyl,OCc1ccc(O)o1,OCc1[c]cc(O)o1 + [H],501.0

substituent,molecule,product,bond dissociation enthalpy (kJ/mol)
cyclopropyl,CC(CC1CC1)CS(C)(=O)=O,CC([CH]S(C)(=O)=O)CC1CC1 + [H],417.2
acetamido,CC(=O)NCC(C)CS(C)(=O)=O,CC(=O)NCC(C)[CH]S(C)(=O)=O + [H],416.5
methyl,CCC(C)CS(C)(=O)=O,CCC(C)[CH]S(C)(=O)=O + [H],415.8
H,CC(C)CS(C)(=O)=O,CC(C)[CH]S(C)(=O)=O + [H],419.2
cyano,CC(CC#N)CS(C)(=O)=O,CC([CH]S(C)(=O)=O)CC#N + [H],421.3
mercapto,CC(CS)CS(C)(=O)=O,CC([CH]S(C)(=O)=O)CS + [H],417.2
dimethylamino,CC(CN(C)C)CS(C)(=O)=O,CC([CH]S(C)(=O)=O)CN(C)C + [H],415.1
acetoxy,CC(=O)OCC(C)CS(C)(=O)=O,CC(=O)OCC(C)[CH]S(C)(=O)=O + [H],419.4